Computed geometry and vibrations of CS(=O)(=O)C[C@@H](N)CC1CC1, C7H15NO2S (gas phase, Å, at the energy minimum)

Harmonic vibrations (cm^-1): 45, 52, 104, 109, 141, 178, 214, 257, 276, 302, 325, 340, 359, 448, 450, 464, 492, 549, 725, 774, 782, 824, 836, 853, 884, 928, 940, 981, 983, 990, 1038, 1048, 1056, 1079, 1100, 1143, 1157, 1183, 1203, 1217, 1231, 1244, 1273, 1302, 1333, 1351, 1364, 1396, 1416, 1437, 1448, 1460, 1475, 1476, 1491, 1520, 1658, 3013, 3019, 3057, 3061, 3063, 3125, 3142, 3148, 3161, 3169, 3179, 3229, 3242, 3494, 3578
Zero-point energy: 6.099 eV
Entropy at 298.15 K (vibrations below 60 cm^-1 counted as 60): 460.0 J/(mol K)
Rotational constants (GHz): 1.966, 0.473, 0.435

26
CS(=O)(=O)C[C@@H](N)CC1CC1
C -1.1163 2.8397 1.9874
S -0.4870 1.2342 2.3667
O 0.5437 1.3900 3.3523
O -1.6062 0.3706 2.6349
C 0.2872 0.6898 0.8537
C -0.6314 -0.0923 -0.0783
N -1.8471 0.6789 -0.3481
C 0.0819 -0.3768 -1.3959
C 1.3507 -1.1727 -1.2487
C 1.2579 -2.6545 -1.0160
C 1.7497 -2.1270 -2.3365
H -0.2800 3.5126 1.8207
H -1.6827 3.1469 2.8636
H -1.7518 2.7696 1.1094
H 1.1178 0.0748 1.1986
H 0.6881 1.5802 0.3660
H -0.8537 -1.0473 0.4077
H -2.3028 0.3126 -1.1738
H -2.4940 0.5529 0.4216
H -0.6065 -0.9370 -2.0366
H 0.2808 0.5733 -1.8998
H 2.1695 -0.6676 -0.7537
H 1.9742 -3.1187 -0.3561
H 0.2685 -3.0883 -0.9891
H 2.7994 -2.2311 -2.5626
H 1.0900 -2.2129 -3.1875